# Electron affinities of radicals, computed (isolated molecules, 298.15 K, machine-learned potential, ±0.02 eV)

| radical | anion | electron affinity (eV) |
| --- | --- | --- |
| O=CC1CN([S])CCO1 | O=CC1CN([S-])CCO1 | 1.722 |
| O=C[C]1CN(c2ccccc2)CCO1 | O=C[C-]1CN(c2ccccc2)CCO1 | 1.710 |
| O=CN1CCO[C](C(=O)O)C1 | O=CN1CCO[C-](C(=O)O)C1 | 1.915 |
| [O]C(=O)C1CN(C=O)CCO1 | O=CN1CCOC(C(=O)[O-])C1 | 4.009 |